# Geometry, calculated (gas phase, Å, at the energy minimum)

21
C7H11O2P
C -0.780 0.655 0.722
H 0.910 -2.885 -2.528
C 0.392 -0.113 1.174
H -0.364 0.047 -3.123
H -1.383 -1.372 -3.434
H 0.426 -0.974 1.817
O 0.463 2.718 3.437
H 1.687 -2.486 -0.996
C -1.115 -0.618 -2.694
C 1.099 -2.080 -1.818
C -0.108 1.592 2.967
P -0.502 -1.450 -1.176
C 0.122 0.022 -0.294
H 0.925 2.067 1.099
H 0.776 0.684 -0.866
C 0.268 1.332 1.552
H 0.165 2.807 4.351
H 1.674 -1.297 -2.315
H -1.818 0.495 0.952
O -0.831 0.897 3.633
H -2.008 -0.042 -2.459

Structure: CP(C)[C@H]1[C@@H]2[C@@H](C(=O)O)[C@@H]21